Bond strengths (computed, gas phase, 298.15 K, some bonds left out, machine-learned potential, ±2 kJ/mol)

**C=C(C)CC(=O)C=C(O)CCO**

| bond | radicals formed | bond dissociation enthalpy (kJ/mol) |
| --- | --- | --- |
| C-C | [CH2]C(=C)C + O=[C]C=C(O)CCO | 316.7 |
| C-C | [CH2]C(O)=CC(=O)CC(=C)C + [CH2]O | 319.4 |
| C-H | C=C(C)[CH]C(=O)C=C(O)CCO + hydrogen atom, [H] | 344.0 |
| C-H | C=C(C)CC(=O)C=C(O)[CH]CO + hydrogen atom, [H] | 370.7 |
| C-H | [CH2]C(=C)CC(=O)C=C(O)CCO + hydrogen atom, [H] | 374.5 |
| C-C | C=[C]C + [CH2]C(=O)C=C(O)CCO | 387.0 |
| C-H | C=C(C)CC(=O)C=C(O)C[CH]O + hydrogen atom, [H] | 394.9 |
| O-H | C=C(C)CC(=O)C=C([O])CCO + hydrogen atom, [H] | 396.5 |
| C-O | [CH2]CC(O)=CC(=O)CC(=C)C + hydroxyl radical, [OH] | 400.1 |
| C-C | C=[C]CC(=O)C=C(O)CCO + methyl radical, [CH3] | 421.0 |
| O-H | C=C(C)CC(=O)C=C(O)CC[O] + hydrogen atom, [H] | 444.2 |
| C-C | C=C(C)C[C]=O + [CH]=C(O)CCO | 458.1 |
| C-H | [CH]=C(C)CC(=O)C=C(O)CCO + hydrogen atom, [H] | 469.7 |
| C-H | C=C(C)CC(=O)[C]=C(O)CCO + hydrogen atom, [H] | 488.2 |
| C-O | C=C(C)CC(=O)C=[C]CCO + hydroxyl radical, [OH] | 498.6 |

**C=C(C)CC(=O)C=C(O)Oc1ccccc1**

| bond | radicals formed | bond dissociation enthalpy (kJ/mol) |
| --- | --- | --- |
| C-C | [CH2]C(=C)C + O=[C]C=C(O)Oc1ccccc1 | 319.9 |
| C-O | C=C(C)CC(=O)C=C([O])O + phenyl radical, [c]1ccccc1 | 322.1 |
| O-H | C=C(C)CC(=O)C=C([O])Oc1ccccc1 + hydrogen atom, [H] | 366.8 |
| C-H | [CH2]C(=C)CC(=O)C=C(O)Oc1ccccc1 + hydrogen atom, [H] | 372.4 |
| C-C | C=[C]C + [CH2]C(=O)C=C(O)Oc1ccccc1 | 386.0 |
| C-C | C=[C]CC(=O)C=C(O)Oc1ccccc1 + methyl radical, [CH3] | 419.2 |
| C-H | [CH]=C(C)CC(=O)C=C(O)Oc1ccccc1 + hydrogen atom, [H] | 469.4 |
| C-H | C=C(C)CC(=O)C=C(O)Oc1c[c]ccc1 + hydrogen atom, [H] | 473.2 |
| C-H | C=C(C)CC(=O)C=C(O)Oc1cc[c]cc1 + hydrogen atom, [H] | 474.7 |
| C-H | C=C(C)CC(=O)C=C(O)Oc1[c]cccc1 + hydrogen atom, [H] | 479.8 |
| C-C | C=C(C)C[C]=O + [CH]=C(O)Oc1ccccc1 | 485.1 |
| C-H | C=C(C)CC(=O)[C]=C(O)Oc1ccccc1 + hydrogen atom, [H] | 493.8 |
| C-O | C=C(C)CC(=O)C=[C]Oc1ccccc1 + hydroxyl radical, [OH] | 520.1 |

**C=C(C)CC(=O)C=CO**

| bond | radicals formed | bond dissociation enthalpy (kJ/mol) |
| --- | --- | --- |
| C-C | [CH2]C(=C)C + O=[C]C=CO | 313.9 |
| C-H | C=C(C)[CH]C(=O)C=CO + hydrogen atom, [H] | 344.4 |
| C-H | [CH2]C(=C)CC(=O)C=CO + hydrogen atom, [H] | 372.6 |
| C-C | C=[C]C + [CH2]C(=O)C=CO | 386.9 |
| O-H | C=C(C)CC(=O)C=C[O] + hydrogen atom, [H] | 395.0 |
| C-C | C=[C]CC(=O)C=CO + methyl radical, [CH3] | 419.8 |
| C-C | C=C(C)C[C]=O + [CH]=CO | 449.9 |
| C-H | [CH]=C(C)CC(=O)C=CO + hydrogen atom, [H] | 469.4 |
| C-H | C=C(C)CC(=O)[C]=CO + hydrogen atom, [H] | 487.5 |
| C-O | [CH]=CC(=O)CC(=C)C + hydroxyl radical, [OH] | 501.7 |